Calculated isomers of C9H17NOSi (isolated molecules, 298.15 K, ±0.9 kJ/mol):

isomer,enthalpy above the lowest of these (kJ/mol)
C=C/C=C(\C(=O)CN)[Si](C)(C)C,0.0
C=C/C=C(/C(=O)CN)[Si](C)(C)C,3.0